Bonds broken and formed, calculated (gas phase, 298.15 K, bond dissociation enthalpies in kcal/mol, machine-learned potential, ±0.6 kcal/mol):

CC(C)C1CCCC(S(C)(=O)=O)O1 + F -> CF + CCC1CCCC(S(C)(=O)=O)O1; broken C-C in CC(C)C1CCCC(S(C)(=O)=O)O1 88.9, F-H in F 136.3; formed C-F in CF 110.3, C-H in CCC1CCCC(S(C)(=O)=O)O1 100.3; ΔH 225.2 - 210.6 = 14.6 kcal/mol

Cc1cc(NC(N)[N+](=O)[O-])c2nnc3nccnc3c2c1 + Cl -> Cc1cc(NC(N)(Cl)[N+](=O)[O-])c2nnc3nccnc3c2c1 + [H][H]; broken C-H in Cc1cc(NC(N)[N+](=O)[O-])c2nnc3nccnc3c2c1 79.5, Cl-H in Cl 103.0; formed C-Cl in Cc1cc(NC(N)(Cl)[N+](=O)[O-])c2nnc3nccnc3c2c1 61.7, H-H in [H][H] 104.1; ΔH 182.5 - 165.8 = 16.7 kcal/mol

N#CC(N)C(=O)OCCN + F -> NCF + COC(=O)C(N)C#N; broken C-C in N#CC(N)C(=O)OCCN 84.2, F-H in F 136.3; formed C-F in NCF 113.6, C-H in COC(=O)C(N)C#N 100.4; ΔH 220.5 - 214.0 = 6.5 kcal/mol